Bond dissociation enthalpies, computed (gas phase, 298.15 K, some bonds left out, ±2 kJ/mol)

**NCN=CCc1ccccc1**

bond: radicals formed, bond dissociation enthalpy (kJ/mol)
C-H: NCN=CCc1cc[c]cc1 + [H], 473
C-H: NCN=CCc1[c]cccc1 + [H], 472
C-H: NCN=CCc1c[c]ccc1 + [H], 471
N-H: [NH]CN=CCc1ccccc1 + [H], 424
C-H: NCN=[C]Cc1ccccc1 + [H], 408
C-C: [CH2]C=NCN + [c]1ccccc1, 384
C-H: NCN=C[CH]c1ccccc1 + [H], 350
C-H: N[CH]N=CCc1ccccc1 + [H], 329
C-C: [CH]=NCN + [CH2]c1ccccc1, 326
C-N: [NH2] + [CH2]N=CCc1ccccc1, 323
C-N: [CH2]N + [N]=CCc1ccccc1, 297

**COC(=O)CSC[N+](=O)[O-]**

C-H: [CH2]OC(=O)CSC[N+](=O)[O-] + [H], 418
C-O: C[O] + O=[C]CSC[N+](=O)[O-], 418
C-H: COC(=O)CS[CH][N+](=O)[O-] + [H], 382
C-H: COC(=O)[CH]SC[N+](=O)[O-] + [H], 373
C-O: [CH3] + [O]C(=O)CSC[N+](=O)[O-], 372
C-C: CO[C]=O + [CH2]SC[N+](=O)[O-], 364
C-S: COC(=O)C[S] + [CH2][N+](=O)[O-], 309
C-S: [CH2]C(=O)OC + O=[N+]([O-])C[S], 298
C-N: [CH2]SCC(=O)OC + O=[N+][O-], 221

**O=Cc1ccc(CO)o1**

C-H: O=Cc1c[c]c(CO)o1 + [H], 504
C-H: O=Cc1[c]cc(CO)o1 + [H], 503
C-C: O=Cc1cc[c]o1 + [CH2]O, 450
C-C: [CH]=O + OCc1cc[c]o1, 444
O-H: [O]Cc1ccc(C=O)o1 + [H], 443
C-H: O=[C]c1ccc(CO)o1 + [H], 380
C-H: O=Cc1ccc([CH]O)o1 + [H], 327
C-O: [CH2]c1ccc(C=O)o1 + [OH], 317

**CC(C)(C)C=CCCN**

C-H: CC(C)(C)[C]=CCCN + [H], 453
C-H: CC(C)(C)C=[C]CCN + [H], 450
C-H: [CH2]C(C)(C)C=CCCN + [H], 428
C-C: [CH]=CC(C)(C)C + [CH2]CN, 423
N-H: CC(C)(C)C=CCC[NH] + [H], 419
C-C: C[C](C)C + [CH]=CCCN, 410
C-H: CC(C)(C)C=CC[CH]N + [H], 384
C-H: CC(C)(C)C=C[CH]CN + [H], 365
C-N: [CH2]CC=CC(C)(C)C + [NH2], 362
C-C: [CH3] + C[C](C)C=CCCN, 307
C-C: [CH2]C=CC(C)(C)C + [CH2]N, 287

**O=C(O)CSC(=O)Cc1ccc(F)cc1**

C-F: O=C(O)CSC(=O)Cc1cc[c]cc1 + [F], 529
C-H: O=C(O)CSC(=O)Cc1c[c]c(F)cc1 + [H], 482
C-H: O=C(O)CSC(=O)Cc1[c]cc(F)cc1 + [H], 474
O-H: [O]C(=O)CSC(=O)Cc1ccc(F)cc1 + [H], 457
C-O: O=[C]CSC(=O)Cc1ccc(F)cc1 + [OH], 452
C-C: [CH2]C(=O)SCC(=O)O + Fc1cc[c]cc1, 410
C-H: O=C(O)[CH]SC(=O)Cc1ccc(F)cc1 + [H], 370
C-C: O=[C]O + [CH2]SC(=O)Cc1ccc(F)cc1, 353
C-H: O=C(O)CSC(=O)[CH]c1ccc(F)cc1 + [H], 348
C-S: O=C(O)C[S] + O=[C]Cc1ccc(F)cc1, 321
C-S: [CH2]C(=O)O + O=C([S])Cc1ccc(F)cc1, 300
C-C: O=[C]SCC(=O)O + [CH2]c1ccc(F)cc1, 299

**C#Cc1cccc(S(=O)(=O)NCOC(C)=O)c1**

C-C: [C]#C + CC(=O)OCNS(=O)(=O)c1c[c]ccc1, 585
C-H: [C]#Cc1cccc(S(=O)(=O)NCOC(C)=O)c1 + [H], 552
C-H: C#Cc1[c]c(S(=O)(=O)NCOC(C)=O)ccc1 + [H], 484
C-H: C#Cc1cc[c]c(S(=O)(=O)NCOC(C)=O)c1 + [H], 480
C-H: C#Cc1[c]ccc(S(=O)(=O)NCOC(C)=O)c1 + [H], 478
C-H: C#Cc1c[c]cc(S(=O)(=O)NCOC(C)=O)c1 + [H], 475
N-H: C#Cc1cccc(S(=O)(=O)[N]COC(C)=O)c1 + [H], 451
C-O: C#Cc1cccc(S(=O)(=O)NC[O])c1 + C[C]=O, 430
C-H: C#Cc1cccc(S(=O)(=O)N[CH]OC(C)=O)c1 + [H], 420
C-H: C#Cc1cccc(S(=O)(=O)NCOC([CH2])=O)c1 + [H], 413
C-C: C#Cc1cccc(S(=O)(=O)NCO[C]=O)c1 + [CH3], 405
C-N: C#Cc1cccc(S([NH])(=O)=O)c1 + [CH2]OC(C)=O, 398
C-O: C#Cc1cccc(S(=O)(=O)N[CH2])c1 + CC([O])=O, 376
C-S: C#Cc1c[c]ccc1 + CC(=O)OCN[S](=O)=O, 363
N-S: C#Cc1cccc([S](=O)=O)c1 + CC(=O)OC[NH], 329

**CCOC(=O)C(N)Cc1ccccc1**

C-H: CCOC(=O)C(N)Cc1cc[c]cc1 + [H], 472
C-H: CCOC(=O)C(N)Cc1[c]cccc1 + [H], 472
C-H: CCOC(=O)C(N)Cc1c[c]ccc1 + [H], 471
C-C: [CH2]C(N)C(=O)OCC + [c]1ccccc1, 437
C-H: [CH2]COC(=O)C(N)Cc1ccccc1 + [H], 430
N-H: CCOC(=O)C([NH])Cc1ccccc1 + [H], 423
C-O: CC[O] + NC([C]=O)Cc1ccccc1, 418
C-H: C[CH]OC(=O)C(N)Cc1ccccc1 + [H], 410
C-H: CCOC(=O)C(N)[CH]c1ccccc1 + [H], 383
C-C: [CH3] + [CH2]OC(=O)C(N)Cc1ccccc1, 382
C-C: CCO[C]=O + N[CH]Cc1ccccc1, 362
C-N: CCOC(=O)[CH]Cc1ccccc1 + [NH2], 340
C-H: CCOC(=O)[C](N)Cc1ccccc1 + [H], 334
C-C: CCOC(=O)[CH]N + [CH2]c1ccccc1, 251